# Bond lengths and angles, computed (gas phase, atoms numbered as in the SMILES, hydrogens last)

## CC[C@@H](N[S@@](C)=O)C(=O)O

{"bond": "C1-C2", "length_angstrom": 1.519}
{"bond": "C2-C3", "length_angstrom": 1.531}
{"bond": "C3-N4", "length_angstrom": 1.460}
{"bond": "N4-S5", "length_angstrom": 1.684}
{"bond": "S5-C6", "length_angstrom": 1.791}
{"bond": "S5=O7", "length_angstrom": 1.472}
{"bond": "C3-C8", "length_angstrom": 1.515}
{"bond": "C8=O9", "length_angstrom": 1.203}
{"bond": "C8-O10", "length_angstrom": 1.342}

{"angle": "C1-C2-C3", "value_degrees": 111.9}
{"angle": "C2-C3-N4", "value_degrees": 110.9}
{"angle": "C2-C3-C8", "value_degrees": 109.0}
{"angle": "N4-C3-C8", "value_degrees": 110.0}
{"angle": "C3-N4-S5", "value_degrees": 112.6}
{"angle": "N4-S5-C6", "value_degrees": 94.1}
{"angle": "N4-S5-O7", "value_degrees": 111.8}
{"angle": "C6-S5-O7", "value_degrees": 106.0}
{"angle": "C3-C8-O9", "value_degrees": 124.1}
{"angle": "C3-C8-O10", "value_degrees": 112.2}
{"angle": "O9-C8-O10", "value_degrees": 123.6}

## c1cnc2c(c1)CCC[C@@H]1NCN[C@@H]21

{"bond": "C1:C2", "length_angstrom": 1.384}
{"bond": "C2:N3", "length_angstrom": 1.338}
{"bond": "N3:C4", "length_angstrom": 1.332}
{"bond": "C4:C5", "length_angstrom": 1.405}
{"bond": "C5:C6", "length_angstrom": 1.388}
{"bond": "C5-C7", "length_angstrom": 1.506}
{"bond": "C7-C8", "length_angstrom": 1.536}
{"bond": "C8-C9", "length_angstrom": 1.527}
{"bond": "C9-C10", "length_angstrom": 1.513}
{"bond": "C10-N11", "length_angstrom": 1.460}
{"bond": "N11-C12", "length_angstrom": 1.455}
{"bond": "C12-N13", "length_angstrom": 1.478}
{"bond": "N13-C14", "length_angstrom": 1.459}
{"bond": "C6:C1", "length_angstrom": 1.391}
{"bond": "C14-C10", "length_angstrom": 1.545}
{"bond": "C14-C4", "length_angstrom": 1.504}

{"angle": "C2-C1-C6", "value_degrees": 118.2}
{"angle": "C1-C2-N3", "value_degrees": 123.1}
{"angle": "C2-N3-C4", "value_degrees": 118.3}
{"angle": "N3-C4-C5", "value_degrees": 123.2}
{"angle": "N3-C4-C14", "value_degrees": 117.7}
{"angle": "C5-C4-C14", "value_degrees": 119.1}
{"angle": "C4-C5-C6", "value_degrees": 117.2}
{"angle": "C4-C5-C7", "value_degrees": 121.8}
{"angle": "C6-C5-C7", "value_degrees": 121.0}
{"angle": "C5-C6-C1", "value_degrees": 119.9}
{"angle": "C5-C7-C8", "value_degrees": 114.6}
{"angle": "C7-C8-C9", "value_degrees": 114.9}
{"angle": "C8-C9-C10", "value_degrees": 113.9}
{"angle": "C9-C10-N11", "value_degrees": 112.8}

## CC(=O)[C@@H](O)C(F)F

{"bond": "C1-C2", "length_angstrom": 1.496}
{"bond": "C2=O3", "length_angstrom": 1.211}
{"bond": "C2-C4", "length_angstrom": 1.531}
{"bond": "C4-O5", "length_angstrom": 1.393}
{"bond": "C4-C6", "length_angstrom": 1.520}
{"bond": "C6-F7", "length_angstrom": 1.357}
{"bond": "C6-F8", "length_angstrom": 1.360}

{"angle": "C1-C2-O3", "value_degrees": 123.3}
{"angle": "C1-C2-C4", "value_degrees": 119.1}
{"angle": "O3-C2-C4", "value_degrees": 117.6}
{"angle": "C2-C4-O5", "value_degrees": 110.3}
{"angle": "C2-C4-C6", "value_degrees": 111.8}
{"angle": "O5-C4-C6", "value_degrees": 108.5}
{"angle": "C4-C6-F7", "value_degrees": 110.4}
{"angle": "C4-C6-F8", "value_degrees": 110.3}
{"angle": "F7-C6-F8", "value_degrees": 107.2}